Calculated vibrations (isolated molecules, harmonic)

**CCO[C@@]1(C(N)=O)CNC[C@@H]2[C@@H](CSC[C@H]2NN)C1, C12H24N4O2S**

Frequencies (harmonic, cm-1): 39, 54, 62, 65, 81, 99, 120, 138, 161, 181, 209, 218, 247, 254, 256, 266, 280, 300, 330, 335, 346, 360, 381, 394, 437, 453, 493, 510, 559, 593, 600, 624, 639, 642, 709, 728, 748, 766, 798, 816, 827, 849, 852, 872, 896, 924, 932, 941, 979, 996, 1020, 1039, 1062, 1063, 1085, 1094, 1098, 1129, 1136, 1142, 1148, 1172, 1189, 1195, 1208, 1218, 1237, 1248, 1270, 1283, 1292, 1304, 1312, 1315, 1327, 1337, 1350, 1351, 1368, 1376, 1397, 1404, 1405, 1419, 1424, 1435, 1474, 1476, 1486, 1490, 1492, 1493, 1503, 1507, 1515, 1532, 1603, 1677, 1758, 2946, 2982, 3002, 3006, 3046, 3052, 3056, 3058, 3061, 3065, 3072, 3090, 3092, 3110, 3114, 3124, 3125, 3134, 3449, 3472, 3576, 3584, 3595, 3736
Zero-point energy: 10.276 eV
Entropy at 298.15 K (vibrations below 60 cm^-1 counted as 60): 598.2 J/(mol K)
Rotational constants (GHz): 0.543, 0.217, 0.206

**CCO[C@@]1(C(N)=O)CNC[C@@H]2[C@H](CSC[C@H]2NN)C1, C12H24N4O2S**

Frequencies (harmonic, cm-1): 14, 46, 56, 59, 91, 101, 124, 134, 145, 171, 200, 225, 239, 256, 264, 275, 290, 322, 329, 333, 352, 369, 380, 389, 403, 445, 473, 489, 508, 539, 555, 606, 625, 640, 712, 751, 772, 782, 798, 815, 831, 834, 843, 866, 905, 919, 947, 962, 994, 1003, 1013, 1055, 1070, 1077, 1084, 1094, 1107, 1116, 1134, 1141, 1145, 1162, 1180, 1189, 1195, 1213, 1224, 1246, 1260, 1275, 1282, 1304, 1309, 1316, 1328, 1338, 1348, 1368, 1378, 1380, 1382, 1393, 1403, 1409, 1411, 1434, 1466, 1476, 1481, 1489, 1494, 1498, 1500, 1507, 1533, 1537, 1597, 1671, 1757, 2940, 2999, 3010, 3024, 3034, 3045, 3046, 3047, 3051, 3061, 3069, 3081, 3088, 3096, 3121, 3126, 3131, 3134, 3459, 3532, 3535, 3584, 3599, 3740
Zero-point energy: 10.260 eV
Entropy at 298.15 K (vibrations below 60 cm^-1 counted as 60): 600.9 J/(mol K)
Rotational constants (GHz): 0.544, 0.207, 0.190

**CCO[C@@]1(C(N)=O)NCC[C@H]2C[C@H]21, C9H16N2O2**

Frequencies (harmonic, cm-1): 48, 62, 80, 129, 137, 184, 244, 269, 276, 296, 304, 348, 371, 383, 411, 472, 508, 570, 615, 636, 656, 705, 747, 783, 801, 816, 845, 881, 914, 946, 957, 989, 1017, 1051, 1057, 1074, 1096, 1104, 1129, 1132, 1144, 1154, 1170, 1191, 1217, 1253, 1266, 1297, 1306, 1375, 1379, 1388, 1397, 1402, 1426, 1431, 1490, 1493, 1497, 1505, 1517, 1520, 1535, 1602, 1767, 3018, 3027, 3044, 3046, 3071, 3089, 3100, 3124, 3130, 3150, 3163, 3172, 3239, 3518, 3601, 3743
Zero-point energy: 6.881 eV
Entropy at 298.15 K (vibrations below 60 cm^-1 counted as 60): 466.5 J/(mol K)
Rotational constants (GHz): 1.066, 0.696, 0.583

**CCO[C@@]1([C@@H](O)c2ccnc(O)c2)C[C@@H](S)[C@@H](OC)CC[C@@H]1F, C16H24FNO4S**

Frequencies (harmonic, cm-1): 25, 41, 50, 58, 67, 70, 95, 114, 125, 148, 166, 174, 191, 203, 210, 225, 230, 234, 252, 257, 263, 282, 309, 329, 344, 360, 366, 394, 424, 435, 470, 476, 501, 518, 531, 549, 570, 589, 615, 627, 671, 686, 758, 769, 806, 814, 829, 834, 855, 891, 894, 907, 913, 925, 937, 969, 982, 990, 1010, 1034, 1050, 1052, 1095, 1101, 1110, 1117, 1125, 1136, 1143, 1154, 1174, 1177, 1187, 1190, 1199, 1210, 1219, 1230, 1252, 1259, 1272, 1300, 1302, 1321, 1338, 1341, 1359, 1362, 1364, 1375, 1386, 1394, 1399, 1405, 1415, 1430, 1434, 1445, 1480, 1483, 1491, 1493, 1498, 1503, 1507, 1510, 1516, 1530, 1543, 1620, 1670, 2698, 3003, 3010, 3016, 3040, 3047, 3061, 3065, 3069, 3072, 3077, 3082, 3090, 3090, 3127, 3128, 3133, 3138, 3143, 3183, 3204, 3224, 3783, 3789
Zero-point energy: 10.681 eV
Entropy at 298.15 K (vibrations below 60 cm^-1 counted as 60): 667.9 J/(mol K)
Rotational constants (GHz): 0.310, 0.191, 0.166